Electron affinities of radicals, computed (gas phase, 298.15 K, ±0.5 kcal/mol)

radical: anion | electron affinity (kcal/mol)
- NC[C](N)C(=O)OCC(F)(F)F: NC[C-](N)C(=O)OCC(F)(F)F | 33.4
- [NH]CC(N)C(=O)OCC(F)(F)F: [NH-]CC(N)C(=O)OCC(F)(F)F | 35.1
- [NH]C(CN)C(=O)OCC(F)(F)F: [NH-]C(CN)C(=O)OCC(F)(F)F | 39.1
- CN(C)C1[CH]C(=O)N(Cl)C1: CN(C)C1[CH-]C(=O)N(Cl)C1 | 51.8